Bond lengths and angles, calculated (isolated molecules, atoms numbered as in the SMILES, hydrogens last)

**NCC/C=C/CCl**

bond: length (Å)
N1-C2: 1.459
C2-C3: 1.526
C3-C4: 1.495
C4=C5: 1.334
C5-C6: 1.485
C6-Cl7: 1.800
N1-H8: 1.010
N1-H9: 1.012
C2-H10: 1.090
C2-H11: 1.098
C3-H12: 1.092
C3-H13: 1.090
C4-H14: 1.087
C5-H15: 1.084
C6-H16: 1.086
C6-H17: 1.086

angle: value (degrees)
N1-C2-C3: 109.7
C2-C3-C4: 111.3
C3-C4-C5: 124.6
C4-C5-C6: 122.9
C5-C6-Cl7: 110.6

**NCC/C=C\CCl**

bond: length (Å)
N1-C2: 1.460
C2-C3: 1.527
C3-C4: 1.500
C4=C5: 1.337
C5-C6: 1.489
C6-Cl7: 1.801
N1-H8: 1.011
N1-H9: 1.013
C2-H10: 1.097
C2-H11: 1.090
C3-H12: 1.089
C3-H13: 1.091
C4-H14: 1.085
C5-H15: 1.083
C6-H16: 1.083
C6-H17: 1.086

angle: value (degrees)
N1-C2-C3: 109.6
C2-C3-C4: 111.8
C3-C4-C5: 127.2
C4-C5-C6: 125.6
C5-C6-Cl7: 109.4

**NCC/C=C/COS(=O)(=O)O**

bond: length (Å)
N1-C2: 1.473
C2-C3: 1.528
C3-C4: 1.494
C4=C5: 1.332
C5-C6: 1.500
C6-O7: 1.442
O7-S8: 1.588
S8=O9: 1.411
S8=O10: 1.427
S8-O11: 1.538
N1-H12: 1.014
N1-H13: 1.012
C2-H14: 1.092
C2-H15: 1.090
C3-H16: 1.093
C3-H17: 1.091
C4-H18: 1.086
C5-H19: 1.084
C6-H20: 1.087
C6-H21: 1.088
O11-H22: 1.031

angle: value (degrees)
N1-C2-C3: 110.4
C2-C3-C4: 110.8
C3-C4-C5: 123.4
C4-C5-C6: 123.7
C5-C6-O7: 112.9
C6-O7-S8: 117.8
O7-S8-O9: 105.4
O7-S8-O10: 107.9
O7-S8-O11: 103.2
O9-S8-O10: 121.5
O9-S8-O11: 107.6
O10-S8-O11: 109.5

**NCC/C=C\COS(=O)(=O)O**

bond: length (Å)
N1-C2: 1.473
C2-C3: 1.526
C3-C4: 1.499
C4=C5: 1.337
C5-C6: 1.502
C6-O7: 1.448
O7-S8: 1.592
S8=O9: 1.413
S8=O10: 1.427
S8-O11: 1.531
N1-H12: 1.013
N1-H13: 1.016
C2-H14: 1.089
C2-H15: 1.093
C3-H16: 1.092
C3-H17: 1.089
C4-H18: 1.086
C5-H19: 1.082
C6-H20: 1.087
C6-H21: 1.087
O11-H22: 1.036

angle: value (degrees)
N1-C2-C3: 110.9
C2-C3-C4: 112.0
C3-C4-C5: 126.0
C4-C5-C6: 123.9
C5-C6-O7: 108.1
C6-O7-S8: 119.2
O7-S8-O9: 109.8
O7-S8-O10: 107.7
O7-S8-O11: 97.8
O9-S8-O10: 119.4
O9-S8-O11: 108.7
O10-S8-O11: 111.3

**O=C(C/C=C/CCl)OO**

bond: length (Å)
O1=C2: 1.206
C2-C3: 1.503
C3-C4: 1.498
C4=C5: 1.331
C5-C6: 1.486
C6-Cl7: 1.795
C2-O8: 1.343
O8-O9: 1.438
C3-H10: 1.087
C3-H11: 1.093
C4-H12: 1.084
C5-H13: 1.084
C6-H14: 1.086
C6-H15: 1.085
O9-H16: 0.980

angle: value (degrees)
O1-C2-C3: 126.5
O1-C2-O8: 122.5
C3-C2-O8: 111.0
C2-C3-C4: 110.9
C3-C4-C5: 123.3
C4-C5-C6: 122.8
C5-C6-Cl7: 110.4
C2-O8-O9: 110.4

**O=C(C/C=C\CCl)OO**

bond: length (Å)
O1=C2: 1.207
C2-C3: 1.504
C3-C4: 1.507
C4=C5: 1.334
C5-C6: 1.487
C6-Cl7: 1.796
C2-O8: 1.343
O8-O9: 1.438
C3-H10: 1.087
C3-H11: 1.089
C4-H12: 1.082
C5-H13: 1.082
C6-H14: 1.083
C6-H15: 1.086
O9-H16: 0.980

angle: value (degrees)
O1-C2-C3: 126.4
O1-C2-O8: 122.5
C3-C2-O8: 111.1
C2-C3-C4: 110.5
C3-C4-C5: 125.1
C4-C5-C6: 125.3
C5-C6-Cl7: 110.0
C2-O8-O9: 110.5